Computed reaction enthalpies from bond strengths (isolated molecules, 298.15 K, bond dissociation enthalpies in kJ/mol, ±3 kJ/mol)

C(OCC1CC1)OCC1CO1 + Cl -> ClCOCOCC1CC1 + C1CO1
Broken: C-C in C(OCC1CC1)OCC1CO1 387.5, Cl-H in Cl 431.1
Formed: C-Cl in ClCOCOCC1CC1 339.9, C-H in C1CO1 434.8
ΔH = 818.6 - 774.7 = 43.9 kJ/mol

COc1ccc(CC(=O)OO)cc1 + CCl -> C + COc1ccc(C(Cl)C(=O)OO)cc1
Broken: H-C in COc1ccc(CC(=O)OO)cc1 344.4, C-Cl in CCl 349.7
Formed: H-C in C 438.0, C-Cl in COc1ccc(C(Cl)C(=O)OO)cc1 257.5
ΔH = 694.1 - 695.5 = -1.4 kJ/mol

CN(Cc1ccc(N)cc1)C(=O)CS + OO -> CN(CO)C(=O)CS + Nc1ccc(O)cc1
Broken: C-C in CN(Cc1ccc(N)cc1)C(=O)CS 405.1, O-O in OO 209.5
Formed: C-O in CN(CO)C(=O)CS 385.5, C-O in Nc1ccc(O)cc1 462.2
ΔH = 614.6 - 847.7 = -233.1 kJ/mol